Heats of reaction, calculated (gas phase, 298.15 K, ±0.03 eV)

reaction,type,reaction enthalpy (eV),ΔG (eV)
CC(=S)OCS(C)=O + ClCl (chlorine) → CC(=S)OCS(=O)CCl + Cl (hydrogen chloride),chlorination of a saturated carbon,-1.050,-1.016